Vibrations (computed, isolated molecules, harmonic)

**CS(=O)(=O)[C@H]1C[C@]2(CO)CCCC[C@H]12, C10H18O3S**

Vibrational wavenumbers, cm⁻¹: 41, 61, 88, 107, 151, 158, 195, 218, 225, 247, 284, 299, 326, 348, 360, 395, 423, 473, 479, 517, 536, 600, 633, 716, 767, 782, 816, 864, 888, 906, 914, 959, 966, 972, 979, 989, 1013, 1048, 1064, 1070, 1081, 1110, 1114, 1159, 1175, 1180, 1192, 1210, 1238, 1256, 1267, 1287, 1311, 1313, 1348, 1350, 1358, 1371, 1378, 1386, 1390, 1399, 1405, 1418, 1462, 1463, 1486, 1488, 1494, 1497, 1508, 1511, 3013, 3016, 3018, 3025, 3027, 3049, 3052, 3059, 3079, 3081, 3084, 3084, 3087, 3096, 3121, 3166, 3171, 3837
Zero-point energy: 173.8 kcal/mol
Entropy at 298.15 K (vibrations below 60 cm^-1 counted as 60): 494.2 J/(mol K)
Rotational constants (GHz): 0.969, 0.443, 0.360

**CS(=O)(=O)[C@H]1C[C@@]2(CO)CCCC[C@@H]12, C10H18O3S**

Vibrational wavenumbers, cm⁻¹: 51, 65, 109, 119, 146, 186, 201, 210, 228, 250, 293, 305, 326, 338, 352, 386, 432, 448, 491, 498, 544, 583, 624, 685, 767, 776, 816, 866, 892, 909, 919, 953, 963, 967, 983, 996, 1025, 1043, 1066, 1083, 1089, 1113, 1151, 1170, 1173, 1184, 1188, 1227, 1240, 1250, 1263, 1282, 1302, 1318, 1322, 1337, 1348, 1351, 1361, 1370, 1388, 1401, 1416, 1453, 1462, 1463, 1483, 1485, 1497, 1500, 1513, 1516, 2989, 3005, 3014, 3028, 3035, 3055, 3058, 3060, 3065, 3071, 3082, 3084, 3108, 3124, 3135, 3165, 3174, 3860
Zero-point energy: 173.9 kcal/mol
Entropy at 298.15 K (vibrations below 60 cm^-1 counted as 60): 489.8 J/(mol K)
Rotational constants (GHz): 0.908, 0.506, 0.394